Reaction enthalpies from bond strengths, computed (isolated molecules, 298.15 K, bond dissociation enthalpies in kJ/mol, machine-learned potential, ±2 kJ/mol)

FC(F)(F)N1CCC(S)CC1 + methane, C -> CC1CCN(C(F)(F)F)CC1 + hydrogen sulfide, S
Broken: C-S in FC(F)(F)N1CCC(S)CC1 313.1, C-H in methane, C 438.0
Formed: C-C in CC1CCN(C(F)(F)F)CC1 375.8, S-H in hydrogen sulfide, S 380.5
ΔH = 751.1 - 756.3 = -5.2 kJ/mol

CP(CS(=O)(=O)c1ccc2c[nH]nc2c1)C(C=NO)S(N)(=O)=O + hydrogen, [H][H] -> C=NO + CP(CS(N)(=O)=O)CS(=O)(=O)c1ccc2c[nH]nc2c1
Broken: C-C in CP(CS(=O)(=O)c1ccc2c[nH]nc2c1)C(C=NO)S(N)(=O)=O 384.6, H-H in hydrogen, [H][H] 435.4
Formed: C-H in C=NO 440.4, C-H in CP(CS(N)(=O)=O)CS(=O)(=O)c1ccc2c[nH]nc2c1 401.5
ΔH = 820.0 - 841.9 = -21.9 kJ/mol

c1ccc(-c2cc[nH]n2)cc1 + hydrogen fluoride, F -> Fc1ccc(-c2cc[nH]n2)cc1 + hydrogen, [H][H]
Broken: C-H in c1ccc(-c2cc[nH]n2)cc1 472.3, F-H in hydrogen fluoride, F 570.3
Formed: C-F in Fc1ccc(-c2cc[nH]n2)cc1 530.5, H-H in hydrogen, [H][H] 435.4
ΔH = 1042.6 - 965.9 = 76.7 kJ/mol

2-cyanothiophene, N#Cc1cccs1 + ammonia, N -> N#Cc1ccc(N)s1 + hydrogen, [H][H]
Broken: C-H in 2-cyanothiophene, N#Cc1cccs1 494.1, N-H in ammonia, N 448.6
Formed: C-N in N#Cc1ccc(N)s1 445.9, H-H in hydrogen, [H][H] 435.4
ΔH = 942.7 - 881.3 = 61.4 kJ/mol